Computed geometry of COc1ccc(/C=C/C=C\C=C\[Si](C)(C)C)cc1, C16H22OSi (isolated molecules, Å, at the energy minimum)

40
COc1ccc(/C=C/C=C\C=C\[Si](C)(C)C)cc1 C16H22OSi
C 0.753 7.170 -2.401
O 1.016 5.789 -2.559
C 0.526 4.959 -1.603
C -0.203 5.373 -0.494
C -0.654 4.421 0.419
C -0.400 3.061 0.257
C -0.906 2.119 1.250
C -0.777 0.778 1.234
C -1.318 -0.061 2.278
C -1.239 -1.410 2.343
C -0.598 -2.274 1.371
C -0.545 -3.618 1.477
Si 0.268 -4.735 0.233
C 1.650 -5.686 1.058
C -0.997 -5.943 -0.427
C 0.956 -3.705 -1.166
C 0.341 2.669 -0.871
C 0.796 3.598 -1.784
H 1.194 7.553 -1.479
H -0.320 7.369 -2.400
H 1.211 7.661 -3.252
H -0.425 6.415 -0.325
H -1.221 4.751 1.280
H -1.442 2.566 2.083
H -0.253 0.301 0.416
H -1.833 0.456 3.080
H -1.694 -1.908 3.192
H -0.139 -1.799 0.511
H -1.018 -4.054 2.357
H 2.132 -6.363 0.350
H 1.273 -6.286 1.888
H 2.410 -5.011 1.451
H -0.545 -6.635 -1.140
H -1.429 -6.535 0.381
H -1.812 -5.422 -0.930
H 1.699 -2.990 -0.809
H 0.168 -3.150 -1.677
H 1.442 -4.346 -1.904
H 0.566 1.625 -1.036
H 1.366 3.297 -2.651

Rotational constants (GHz): 0.811, 0.100, 0.092